# Deprotonation enthalpies (computed, gas phase, 298.15 K, ±2 kJ/mol)

## O=C(C=CC(O)C(F)F)CF

ion formed,atom,deprotonation enthalpy (kJ/mol)
O=C(C=CC(O)C(F)F)[CH-]F,C,1427.0
O=C(C=CC([O-])C(F)F)CF,O,1469.9

## COC1CCNC1

ion formed,atom,deprotonation enthalpy (kJ/mol)
COC1CC[N-]C1,N,1626.5

## FC(F)(F)c1cc2cccc(C(F)(F)F)c2[nH]1

ion formed,atom,deprotonation enthalpy (kJ/mol)
FC(F)(F)c1cc2cccc(C(F)(F)F)c2[n-]1,N,1386.6